Electron affinities of radicals (computed, gas phase, 298.15 K, ±2 kJ/mol):

| radical | anion | electron affinity (kJ/mol) |
| --- | --- | --- |
| C=Cc1ccccc1C([O])=O | C=Cc1ccccc1C(=O)[O-] | 351 |
| N#CC1([O])CCCNC1 | N#CC1([O-])CCCNC1 | 267 |
| N#CC1(O)CCC[N]C1 | N#CC1(O)CCC[N-]C1 | 189 |